**Geometry, computed (gas phase, Å, at the energy minimum)**

35
C12H19FNPS
C -1.7017 -3.2364 -0.0624
H 0.0592 2.2527 -0.2729
C 0.1420 -1.5560 -0.8874
C 1.0274 1.6584 -2.7845
H -2.6554 -3.2379 -0.5979
P 0.4324 0.1755 1.9146
S -0.3548 -3.2542 -1.3016
H 4.1987 0.7853 0.0892
H -0.3149 0.0405 4.2079
H 1.4677 2.3622 1.5577
N -1.4925 -2.0280 0.7324
H -0.3172 -0.6354 -2.7694
C -0.8057 -0.1076 3.2457
H 1.1620 2.0356 3.2611
C 2.1575 0.7377 -0.8970
C -1.0745 -0.9797 -0.1852
H -0.1736 2.5552 2.2204
H -1.6525 0.8050 0.8637
H 0.9683 -1.6021 -0.1770
H -1.1158 1.4821 -1.3210
H -1.6508 0.5815 3.1770
C 0.7402 1.9574 2.2589
H -1.6330 -4.1228 0.5630
C 3.2509 0.7756 -0.3898
C -0.7344 0.3599 0.4603
H -1.8396 -0.7961 -0.9604
H -2.3565 -1.7754 1.1995
C -0.2584 1.2893 -0.6719
H 1.3789 -1.1005 -2.6063
C 0.8586 0.7313 -1.5794
H -1.1632 -1.1334 3.2009
C 0.5200 -0.6924 -2.0720
H 1.8107 1.2846 -3.4430
H 1.2698 2.6695 -2.4586
F -0.1498 1.7184 -3.5146
SMILES: C#C[C@]1(CF)C[C@H](P(C)C)[C@@H]2NCS[C@H]2C1

35
C12H19FNPS
C -1.8348 0.5138 -1.1687
H 1.1014 0.8839 0.4697
H -3.2431 -2.0033 1.7169
H -1.5594 1.8631 0.4921
H 3.5318 -0.7409 -0.4760
H 0.8449 4.1192 -1.6779
C 0.5015 -0.3610 -1.1638
H 4.1812 -1.1615 1.1014
P 1.7667 -1.3733 1.0907
H -2.5463 1.1925 -1.6412
H 2.5551 -1.3095 3.3713
C -0.4608 0.6237 -1.8460
H 0.8035 -1.1176 3.3059
H -2.4762 -0.9881 2.9580
C -0.7097 -0.0528 1.0545
C -1.7646 0.8056 0.3256
N -1.2901 -1.3699 1.2915
F -1.0620 -0.9968 -3.4925
H -0.5594 0.3958 2.0397
C 0.4763 3.1243 -1.7219
H 1.4821 -0.2963 -1.6402
H -1.3902 -1.8671 0.4142
C 1.7406 -0.8175 2.8403
H -2.2067 -0.4993 -1.3295
H 1.8663 0.2634 2.9322
H 0.1273 -1.3714 -1.3432
C -2.5834 -1.1585 1.8891
H -1.2804 0.9734 -3.8198
C 0.0541 1.9952 -1.7636
H 0.3914 0.3513 -3.8174
H 3.4368 0.4307 0.8557
S -3.3265 0.3830 1.1530
C 3.3764 -0.6280 0.5961
C 0.6384 -0.0998 0.3356
C -0.5824 0.2939 -3.3317
SMILES: C#C[C@]1(CF)C[C@H]2SCN[C@H]2[C@@H](P(C)C)C1

35
C12H19FNPS
H -0.9172 -1.4460 -1.3551
N -2.0324 1.0473 -1.1585
C -0.9610 -2.0241 0.7028
H 0.7456 4.1699 -1.3663
C 0.8005 -0.2250 1.0589
H 2.7950 1.8522 -0.3914
H 0.7083 0.3758 -1.0160
C 1.3130 -2.2627 -0.2320
C 1.9696 -2.7066 -1.1411
H 2.1098 -2.2784 2.2947
H 0.9354 2.5802 -2.1259
H -3.8866 0.6652 -2.0670
C 2.3319 2.4360 0.4071
C -1.2698 0.3037 -0.1644
H -1.7295 0.5225 0.8070
C 1.0486 -2.4724 2.1406
H 2.5392 -3.0982 -1.9472
F 0.3680 -2.0333 3.2647
H -3.9313 0.9386 -0.3108
H -0.6844 3.1839 -1.6938
H -1.4954 -1.7590 1.6162
H -1.1066 -3.0899 0.5226
H 0.3609 0.0891 2.0092
C 0.5414 -1.7380 0.9010
S -3.2460 -1.3372 -0.8028
P 0.4940 2.4356 0.2928
H -1.6246 0.8731 -2.0722
C 0.2131 0.6324 -0.0704
C -3.3687 0.4954 -1.1282
H 2.6725 3.4682 0.3259
H 2.6637 2.0545 1.3707
C 0.3596 3.1509 -1.3940
H 0.8792 -3.5445 2.0442
H 1.8775 -0.0725 1.1291
C -1.4730 -1.1867 -0.4505
SMILES: C#C[C@]1(CF)C[C@H]2SCN[C@@H]2[C@@H](P(C)C)C1